Geometry (computed, isolated molecules, Å, at the energy minimum)

26
C12H10ClF3
H 1.194 -1.779 -1.037
H 1.511 -1.450 -4.584
C 1.553 -0.570 -3.947
C 0.377 -1.681 -1.751
H -1.775 -1.225 -1.370
H -2.348 0.041 3.069
F -1.064 0.861 4.963
C 0.585 -0.646 -2.834
C -0.258 1.445 4.071
C 0.633 1.011 1.781
H 1.407 0.324 -4.545
H 0.068 -2.670 -2.090
H -0.803 1.098 -2.747
H -2.580 -0.877 0.787
C -0.408 0.149 -2.410
C 0.497 0.498 0.501
C -0.796 -0.758 -1.256
C -0.395 0.844 2.706
Cl 3.230 -0.509 -3.305
C -1.679 -0.346 1.064
H 1.296 0.629 -0.217
C -0.661 -0.190 0.127
H 1.534 1.536 2.065
F -0.561 2.753 4.071
C -1.553 0.169 2.350
F 0.993 1.344 4.538
SMILES: FC(F)(F)c1ccc([C@H]2C=C(CCl)C2)cc1

17
C6H5F5O
F -3.298 -1.664 1.264
F 2.929 1.324 1.327
H -0.807 1.777 -0.329
H 1.641 -1.319 -0.782
C 1.045 -0.805 -0.031
H 1.168 -1.279 0.939
O -1.314 -1.182 0.570
F 3.169 1.449 -0.839
C -0.444 -0.574 -0.392
H 1.993 2.674 0.202
C 2.277 1.624 0.173
F -3.045 0.142 0.113
C -2.618 -1.118 0.275
C -0.177 0.906 -0.237
C 1.127 0.708 -0.007
H -0.725 -0.896 -1.392
F -2.921 -1.767 -0.854
SMILES: FC(F)C1=C[C@H](OC(F)(F)F)C1

23
C9H12F2
C 0.969 -0.757 -1.371
C 0.851 0.823 0.702
C -0.752 -1.165 -0.244
H 0.102 -2.803 -1.534
C -0.141 1.988 0.963
C -0.160 -1.745 -1.567
H -1.729 -0.689 -0.347
H 1.717 0.216 2.710
C 0.797 0.530 2.224
F -2.097 -2.322 -2.767
H 1.860 -0.556 -1.948
H 1.127 2.658 2.615
C -1.013 -1.497 -2.773
H -1.372 -0.469 -2.841
H 1.830 1.222 0.430
H 0.009 -0.191 2.443
H -0.465 2.139 3.199
H -1.170 1.643 0.857
H -0.008 2.899 0.385
F -0.315 -1.774 -3.909
C 0.454 -0.240 -0.242
H -0.793 -1.884 0.572
C 0.297 1.974 2.442
SMILES: FC(F)[C@H]1C=C(C2CCC2)C1

26
C12H12F2
F -0.078 -4.354 -0.865
H 1.463 0.216 2.119
C -0.961 -2.641 0.478
C -0.111 -0.874 1.211
C -0.729 -3.158 -0.908
H 1.168 -2.673 1.538
C 1.625 1.265 -0.390
C 0.285 -2.156 1.190
C 0.758 3.129 -1.646
C -0.351 2.398 0.365
C 0.481 0.409 1.683
H -1.015 4.038 -0.849
H -1.154 2.507 1.083
H -2.323 -0.981 1.115
H 0.821 3.799 -2.492
H 2.362 0.481 -0.264
C -0.273 3.263 -0.724
H -1.559 -0.687 -0.461
C -1.430 -1.153 0.516
C 0.595 1.392 0.543
C 1.710 2.129 -1.475
F -1.916 -3.380 -1.537
H -0.150 0.835 2.466
H 2.515 2.020 -2.188
H -0.141 -2.477 -1.525
H -1.593 -3.346 1.018
SMILES: FC(F)[C@H]1C=C(Cc2ccccc2)C1

13
C5H5F3
F -1.712 -1.099 -1.564
C 1.158 0.233 0.433
C -0.049 0.215 -0.562
H 1.502 -0.748 0.758
C -0.859 0.935 0.505
H 2.004 0.829 0.100
H -1.871 1.300 0.539
F 0.357 -1.790 -1.712
F 0.375 1.385 2.559
C 0.185 0.926 1.332
H -0.679 -1.790 -0.011
C -0.531 -1.165 -0.892
H 0.121 0.768 -1.485
SMILES: FC1=C[C@H](C(F)F)C1

20
C10H8F2
C -0.741 0.450 -0.849
H 2.680 0.090 -2.608
H 2.493 -0.240 -0.147
F 0.696 0.674 -4.150
H -1.701 0.563 -0.363
C 0.595 0.495 -2.822
H -0.060 -2.078 2.465
F -2.482 -0.525 3.298
C -1.412 -0.340 2.537
C 0.382 0.129 -0.084
H 1.264 -0.125 1.844
C 1.731 0.184 -2.101
C -0.726 0.742 2.175
H -1.062 -1.872 1.000
C 0.271 -0.106 1.394
H -1.506 0.882 -2.823
C -0.644 0.634 -2.222
C -0.581 -1.361 1.831
H -0.809 1.801 2.351
C 1.612 0.002 -0.727
SMILES: FC1=C[C@H](c2ccc(F)cc2)C1